Enthalpies of homolysis of CC(=O)C(CO)CO, calculated (gas phase, 298.15 K, from a machine-learned potential, ±0.5 kcal/mol)

| bond | radicals formed | enthalpy of homolysis (kcal/mol) |
| --- | --- | --- |
| C-C | CC(=O)[CH]CO + [CH2]O | 82.0 |
| C-C | C[C]=O + OC[CH]CO | 86.9 |
| C-C | [CH3] + O=[C]C(CO)CO | 86.9 |
| C-H | CC(=O)C([CH]O)CO + [H] | 93.6 |
| C-H | CC(=O)[C](CO)CO + [H] | 94.8 |
| C-O | [CH2]C(CO)C(C)=O + [OH] | 96.6 |
| C-H | [CH2]C(=O)C(CO)CO + [H] | 98.3 |
| O-H | CC(=O)C(C[O])CO + [H] | 107.8 |